Calculated conformers of CS(=O)(=O)c1nnncc1C(=O)O (gas phase, atoms numbered as in the SMILES, hydrogens last, ±0.4 kJ/mol)

conformer: shape, relative energy (kJ/mol)
- 1: C1-S2-C5-N6 -11°; C9-C10-C11-O12 -26°; C10-C11-O13-H18 4°; hydrogen bond O13-H···O3 1.74 Å, 0.00
- 2: C1-S2-C5-N6 20°; C9-C10-C11-O12 -39°; C10-C11-O13-H18 177°, 2.30
- 3: C1-S2-C5-N6 17°; C9-C10-C11-O12 144°; C10-C11-O13-H18 178°, 7.28
- 4: C1-S2-C5-N6 94°; C9-C10-C11-O12 -120°; C10-C11-O13-H18 -179°, 8.48
- 5: C1-S2-C5-N6 114°; C9-C10-C11-O12 -29°; C10-C11-O13-H18 3°; hydrogen bond O13-H···O3 1.70 Å, 15.17